Vibrations of NC(=O)CC(=O)OC(=O)COC(F)(F)F, C6H6F3NO5, calculated (isolated molecules, harmonic):

Frequencies (harmonic, cm-1): 20, 35, 42, 53, 65, 88, 90, 127, 232, 264, 288, 300, 379, 407, 417, 448, 488, 509, 520, 571, 583, 613, 628, 679, 690, 703, 775, 798, 872, 900, 964, 967, 1052, 1102, 1125, 1165, 1195, 1212, 1222, 1255, 1323, 1327, 1371, 1390, 1397, 1442, 1485, 1628, 1775, 1803, 1872, 3050, 3104, 3153, 3170, 3578, 3720
Zero-point energy: 86.4 kcal/mol
Entropy at 298.15 K (vibrations below 60 cm^-1 counted as 60): 516.5 J/(mol K)
Rotational constants (GHz): 0.943, 0.350, 0.298